Enthalpies of homolysis (computed, gas phase, 298.15 K, from a machine-learned potential, ±1.8 kJ/mol)

**CCC1=CCCS1(=O)=O**

bond	radicals formed	enthalpy of homolysis (kJ/mol)
C-C	methyl radical ([CH3]) + [CH2]C1=CCCS1(=O)=O	327
C-H	CCC1=C[CH]CS1(=O)=O + hydrogen atom ([H])	358
C-H	C[CH]C1=CCCS1(=O)=O + hydrogen atom ([H])	364
C-H	CCC1=CC[CH]S1(=O)=O + hydrogen atom ([H])	415
C-H	[CH2]CC1=CCCS1(=O)=O + hydrogen atom ([H])	428
C-C	ethyl radical ([CH2]C) + O=S1(=O)[C]=CCC1	458
C-H	CCC1=[C]CCS1(=O)=O + hydrogen atom ([H])	467

**CC(=C=O)B(O)O**

bond	radicals formed	enthalpy of homolysis (kJ/mol)
C-C	methyl radical ([CH3]) + O=C=[C]B(O)O	375
C-H	[CH2]C(=C=O)B(O)O + hydrogen atom ([H])	383
C-B	C[C]=C=O + O[B]O	471
O-H	CC(=C=O)B([O])O + hydrogen atom ([H])	487
B-O	CC([B]O)=C=O + hydroxyl radical ([OH])	612

**CP(C)CCCO**

bond	radicals formed	enthalpy of homolysis (kJ/mol)
C-P	C[P]C + [CH2]CCO	309
C-P	methyl radical ([CH3]) + C[P]CCCO	315
C-C	[CH2]P(C)C + [CH2]CO	357
C-C	[CH2]CP(C)C + [CH2]O	360
C-H	CP(C)[CH]CCO + hydrogen atom ([H])	395
C-H	CP(C)CC[CH]O + hydrogen atom ([H])	395
C-O	[CH2]CCP(C)C + hydroxyl radical ([OH])	399
C-H	CP(C)C[CH]CO + hydrogen atom ([H])	408
C-H	[CH2]P(C)CCCO + hydrogen atom ([H])	409
O-H	CP(C)CCC[O] + hydrogen atom ([H])	443